Calculated bond dissociation enthalpies of Cc1cnno1 (isolated molecules, 298.15 K, some bonds left out, machine-learned potential, ±0.4 kcal/mol)

bond: radicals formed | bond dissociation enthalpy (kcal/mol)
C-H: Cc1[c]nno1 + [H] | 121.8
C-H: [CH2]c1cnno1 + [H] | 91.1